Conformers (computed, isolated molecules, atoms numbered as in the SMILES, hydrogens last, from a machine-learned potential, ±0.4 kJ/mol)

**C=CCCC(=O)Cl**

| conformer | shape | relative energy (kJ/mol) |
| --- | --- | --- |
| 1 | C1-C2-C3-C4 115°; C2-C3-C4-C5 68°; C3-C4-C5-O6 5° | 0.0 |
| 2 | C1-C2-C3-C4 116°; C2-C3-C4-C5 179°; C3-C4-C5-O6 -1° | 0.1 |
| 3 | C1-C2-C3-C4 0°; C2-C3-C4-C5 180°; C3-C4-C5-O6 0° | 0.6 |
| 4 | C1-C2-C3-C4 115°; C2-C3-C4-C5 -58°; C3-C4-C5-O6 116° | 1.1 |
| 5 | C1-C2-C3-C4 117°; C2-C3-C4-C5 178°; C3-C4-C5-O6 108° | 2.8 |

**C[Si](C)(C)[C@@H]1N[C@H]1CCl**

| conformer | shape | relative energy (kJ/mol) |
| --- | --- | --- |
| 1 | C1-Si2-C5-N6 153°; N6-C7-C8-Cl9 153° | 0.0 |
| 2 | C1-Si2-C5-N6 30°; N6-C7-C8-Cl9 -87° | 2.2 |
| 3 | C1-Si2-C5-N6 -72°; N6-C7-C8-Cl9 40° | 3.3 |
| 4 | C1-Si2-C5-N6 45°; N6-C7-C8-Cl9 157° | 4.7 |
| 5 | C1-Si2-C5-N6 166°; N6-C7-C8-Cl9 -76° | 4.8 |